Conformers (computed, gas phase, atoms numbered as in the SMILES, hydrogens last, ±0.4 kJ/mol):

C1CNCC[C@@H](CO[C@@H]2C[C@@H]3OC[C@H]3C[C@@H]3CCCO[C@H]32)C1

conformer,shape,energy above the lowest (kJ/mol)
1,C5-C6-C7-O8 -166°; C6-C7-O8-C9 -168°; C7-O8-C9-C10 -135°,0.0
2,C5-C6-C7-O8 -178°; C6-C7-O8-C9 -168°; C7-O8-C9-C10 -137°,0.2
3,C5-C6-C7-O8 -56°; C6-C7-O8-C9 -87°; C7-O8-C9-C10 -96°,4.2
4,C5-C6-C7-O8 -168°; C6-C7-O8-C9 -170°; C7-O8-C9-C10 -80°,5.4
5,C5-C6-C7-O8 68°; C6-C7-O8-C9 -164°; C7-O8-C9-C10 -73°,7.0

C1CNCC[C@@H](CO[C@H]2C[C@@H]3OC[C@H]3C[C@H]3CCCO[C@H]32)C1

conformer,shape,energy above the lowest (kJ/mol)
1,C5-C6-C7-O8 70°; C6-C7-O8-C9 180°; C7-O8-C9-C10 68°; C15 on C16 axial; C9 on C21 equatorial,0.0
2,C5-C6-C7-O8 -55°; C6-C7-O8-C9 172°; C7-O8-C9-C10 62°; C15 on C16 axial; C9 on C21 equatorial,1.6
3,C5-C6-C7-O8 -54°; C6-C7-O8-C9 179°; C7-O8-C9-C10 151°; C15 on C16 axial; C9 on C21 equatorial,2.0
4,C5-C6-C7-O8 -178°; C6-C7-O8-C9 62°; C7-O8-C9-C10 57°; C15 on C16 axial; C9 on C21 equatorial,3.0
5,C5-C6-C7-O8 -53°; C6-C7-O8-C9 177°; C7-O8-C9-C10 -72°; C15 on C16 axial; C9 on C21 equatorial,5.4